Electron affinities of radicals (computed, isolated molecules, 298.15 K, ±0.5 kcal/mol)

radical: anion; electron affinity (kcal/mol)
CNC(=O)[CH]C=[N+]=[N-]: CNC(=O)[CH-]C=[N+]=[N-]; 28.1
CC(=O)O[N]CC(F)F: CC(=O)O[N-]CC(F)F; 41.4
[CH2]C(=O)ONCC(F)F: [CH2-]C(=O)ONCC(F)F; 54.8
[S]c1cc(Cl)ccn1: [S-]c1cc(Cl)ccn1; 66.5
C[N]C(=O)CC=[N+]=[N-]: C[N-]C(=O)CC=[N+]=[N-]; 67.9
C=CC1C=C(C([NH])=O)C1: C=CC1C=C(C([NH-])=O)C1; 69.8
[C]#CC1CCCC1Br: [C-]#CC1CCCC1Br; 75.7
O=[N+]([O-])C(O)[S]: O=[N+]([O-])C(O)[S-]; 77.9
[O]C(S)[N+](=O)[O-]: O=[N+]([O-])C([O-])S; 87.7